## Geometry, calculated (gas phase, Å, at the energy minimum)

31
C11H17BrCl2
H 0.2091 2.4392 -2.3094
H -1.2669 0.0596 3.3141
Br -2.0967 1.1090 -3.1516
C -0.5775 0.3789 -2.1240
C -0.0018 -0.7064 -2.9793
C 0.1627 -1.6345 1.8044
H -1.3759 1.4240 2.2023
Cl -0.3817 2.9221 0.2777
H 0.9896 -0.4607 -0.2387
H 1.6500 1.8299 -0.0451
H -1.8467 0.6139 -0.4088
C -1.0452 -0.0478 -0.7324
C 0.1902 0.1950 0.1356
H -1.4271 -1.0654 -0.7090
H 1.2384 0.2098 3.4302
C 0.6398 1.5768 -0.3495
C 0.1242 -1.9784 -2.6150
H 0.0888 -1.9054 2.8581
C 0.4854 1.4863 -1.8695
H -0.6463 -2.1412 1.2759
C 0.0706 -0.1142 1.6413
H -0.1995 -2.3833 -1.6696
H 1.4359 1.1736 -2.3052
C 1.2402 0.5269 2.3868
H 0.3628 -0.3971 -3.9513
Cl 0.8466 -3.1567 -3.6469
H 1.1120 -2.0149 1.4236
H 2.1950 0.2274 1.9493
H 1.1759 1.6147 2.3664
H -2.1032 -0.1278 1.7779
C -1.2490 0.3468 2.2616
SMILES: CC(C)(C)[C@H]1C[C@](Br)(/C=C/Cl)C[C@H]1Cl

31
C11H17BrCl2
H -0.7881 -3.0794 -1.4042
H 0.6653 -2.5179 -0.5871
H 1.2345 -1.2337 -2.6960
H 1.5570 2.8053 2.9573
Cl 2.4761 1.0203 -1.5640
C -0.0506 1.4053 2.9606
H -0.9069 -2.3228 0.1816
H -2.4307 -1.5055 -2.3974
C 0.1778 -1.0026 -2.8215
C 1.4638 0.2579 -0.3003
C -0.0373 0.2420 -0.6395
H -1.3432 1.3227 0.7365
Br 0.8104 -1.2094 2.5432
C 1.5643 1.0552 0.9912
C -0.7400 0.4134 0.7352
H 0.1049 -0.0541 -3.3548
H -0.2247 1.1457 -1.2258
H 1.4185 2.1120 0.7508
Cl 0.1113 3.4032 4.7376
C 0.3643 0.5817 1.7923
H -0.2654 -1.7803 -3.4451
H 1.8618 -0.7448 -0.1685
H -0.9632 1.1098 3.4629
C -0.3836 -2.2870 -0.7732
H 2.5162 0.9363 1.5026
C -2.0415 -0.7118 -1.7590
H -1.4007 -0.4116 0.9862
H -2.1970 0.2389 -2.2720
C 0.6330 2.4600 3.3938
H -2.6316 -0.7049 -0.8425
C -0.5546 -0.9437 -1.4809
SMILES: CC(C)(C)[C@H]1C[C@](Br)(/C=C/Cl)C[C@@H]1Cl

31
C11H17BrCl2
C -0.2777 0.5985 -0.7957
H 0.8039 -2.1856 2.0999
C 1.4210 -1.0303 0.3612
H 3.0825 0.3615 0.5671
C 1.6788 -1.6476 1.7349
C -1.2663 1.6535 -0.3016
H 1.9441 -0.8801 2.4651
H 0.4206 0.9909 -1.5305
H -1.8875 0.8015 -2.8815
H 1.8296 -2.8673 -0.6769
Br -0.2699 3.3733 -0.1245
H -1.4618 1.9572 1.8579
C 0.3738 0.0935 0.4895
H -0.5716 -0.1540 2.4583
C -0.8386 -0.0624 1.4110
Cl -1.8211 -1.5346 1.0573
C -1.6775 1.1874 1.1206
C 2.7191 -0.3881 -0.1373
H 2.5769 0.0962 -1.1041
H -3.1719 2.6434 -0.7771
H 0.8977 -1.7249 -1.6346
C -2.5853 1.4693 -2.4024
H -2.7420 0.9679 1.1620
H 0.9039 0.9473 0.9335
C -2.4283 1.9669 -1.1799
Cl -3.9527 1.8511 -3.3786
H 3.4933 -1.1469 -0.2556
C 1.0290 -2.1277 -0.6296
H 2.5079 -2.3538 1.6783
H -0.8437 -0.2195 -1.2465
H 0.1139 -2.6368 -0.3402
SMILES: CC(C)(C)[C@H]1C[C@@](Br)(/C=C/Cl)C[C@H]1Cl

42
C14H26BrN
H 1.9109 -1.8869 2.4219
N -0.2240 1.3543 -3.1632
C -1.7725 0.8809 -1.4087
H -0.3662 1.0783 2.7369
H 1.8603 -0.1402 2.6889
C 0.7630 -0.0278 0.2552
H 1.3707 2.7672 -3.1262
H -0.9481 1.9948 -3.4624
H -1.7505 -1.5497 -0.5287
C -1.6279 -0.9403 0.3687
H 1.3975 -1.2405 3.9812
C 2.1105 0.7599 -3.2862
C 1.0787 1.8225 -3.6121
H 1.0297 2.0016 -4.6856
H 0.1824 -2.0386 0.5705
C -0.8085 0.1367 3.0662
C 0.6926 0.1045 -1.2714
H -1.7228 1.2074 0.7358
C -0.7564 -2.3491 2.9701
C 2.0865 0.4668 -1.7938
C -0.1051 -1.0687 2.4407
H 2.7806 -0.3392 -1.5472
C 1.3540 -1.0802 2.9032
C -0.1804 -1.0539 0.8877
H -2.3501 1.7730 -1.6590
H -1.8735 0.1539 2.8302
H -0.0185 2.1042 -1.1869
H 2.4316 1.3541 -1.2500
H -2.3059 -1.3578 1.1077
H 3.1039 1.0924 -3.5903
C -0.3065 1.1767 -1.7163
H -2.1084 0.0841 -2.0758
H -0.7145 0.0943 4.1523
H -0.2571 -3.2311 2.5653
H 1.7838 -0.3093 0.5140
Br -4.0389 0.5645 0.2409
H 0.3889 -0.8481 -1.7208
H -1.8145 -2.4146 2.7204
H -0.6755 -2.3868 4.0573
H 0.6099 0.9622 0.6987
H 1.8722 -0.1449 -3.8486
C -2.0819 0.4734 0.0197
SMILES: CC(C)(C)[C@H]1C[C@H](Br)C[C@@H]2NCCC[C@H]2C1